## Geometry and vibrations (calculated, isolated molecules, Å, at the energy minimum)

### Cc1ccc([C@@H](Br)CCCO)cc1, C11H15BrO

28
Cc1ccc([C@@H](Br)CCCO)cc1
C -3.972 -1.152 0.699
C -2.485 -1.017 0.530
C -1.870 -1.346 -0.680
C -0.494 -1.252 -0.834
C 0.311 -0.820 0.221
C 1.794 -0.676 0.071
Br 2.614 -2.472 -0.014
C 2.246 0.096 -1.162
C 1.672 1.509 -1.265
C 2.131 2.473 -0.186
O 1.640 2.147 1.109
C -0.298 -0.493 1.430
C -1.678 -0.589 1.581
H -4.494 -0.946 -0.233
H -4.234 -2.165 1.007
H -4.344 -0.468 1.459
H -2.478 -1.681 -1.510
H -0.042 -1.528 -1.778
H 2.213 -0.245 0.972
H 3.336 0.141 -1.156
H 1.963 -0.469 -2.052
H 1.969 1.924 -2.231
H 0.579 1.469 -1.270
H 3.217 2.455 -0.097
H 1.838 3.491 -0.455
H 0.682 2.099 1.057
H 0.315 -0.159 2.258
H -2.131 -0.327 2.529

Harmonic vibrations (cm^-1): 32, 41, 47, 72, 92, 126, 163, 166, 178, 272, 312, 326, 338, 354, 413, 421, 486, 518, 536, 643, 672, 729, 748, 816, 835, 845, 855, 898, 931, 967, 987, 992, 1009, 1039, 1059, 1065, 1107, 1118, 1133, 1162, 1192, 1203, 1232, 1243, 1268, 1288, 1323, 1339, 1368, 1387, 1393, 1401, 1418, 1429, 1450, 1482, 1492, 1497, 1502, 1520, 1555, 1623, 1663, 3018, 3028, 3039, 3046, 3070, 3089, 3094, 3106, 3128, 3153, 3169, 3170, 3185, 3188, 3821
Zero-point energy: 622.5 kJ/mol
Entropy at 298.15 K (vibrations below 60 cm^-1 counted as 60): 503.3 J/(mol K)
Rotational constants (GHz): 0.656, 0.412, 0.296

### Cc1ccc([C@@H](Br)Cc2ccc(F)cc2)cc1, C15H14BrF

31
Cc1ccc([C@@H](Br)Cc2ccc(F)cc2)cc1
C -2.435 1.075 3.382
C -1.901 1.025 1.979
C -1.167 2.094 1.458
C -0.694 2.071 0.156
C -0.943 0.971 -0.668
C -0.363 0.878 -2.046
Br -0.888 2.435 -3.129
C 1.163 0.771 -2.060
C 1.604 -0.492 -1.369
C 1.904 -0.501 -0.008
C 2.254 -1.679 0.641
C 2.292 -2.850 -0.093
F 2.625 -3.995 0.527
C 2.002 -2.884 -1.444
C 1.658 -1.694 -2.074
C -1.673 -0.095 -0.156
C -2.144 -0.068 1.154
H -1.700 1.497 4.066
H -3.328 1.700 3.433
H -2.702 0.082 3.737
H -0.969 2.956 2.083
H -0.141 2.916 -0.232
H -0.798 0.034 -2.574
H 1.506 0.778 -3.094
H 1.584 1.647 -1.566
H 1.855 0.421 0.556
H 2.489 -1.700 1.695
H 2.049 -3.820 -1.981
H 1.430 -1.701 -3.133
H -1.864 -0.960 -0.778
H -2.705 -0.911 1.536

Harmonic vibrations (cm^-1): 20, 27, 33, 46, 59, 78, 143, 148, 169, 198, 281, 322, 352, 354, 411, 420, 426, 435, 485, 505, 532, 548, 643, 645, 686, 726, 734, 737, 791, 829, 830, 835, 848, 852, 867, 952, 959, 969, 976, 985, 1009, 1035, 1038, 1050, 1065, 1111, 1131, 1172, 1177, 1199, 1203, 1227, 1236, 1246, 1265, 1313, 1321, 1334, 1337, 1343, 1377, 1418, 1445, 1449, 1490, 1496, 1502, 1552, 1554, 1624, 1644, 1659, 1664, 3040, 3059, 3103, 3107, 3118, 3129, 3169, 3170, 3175, 3185, 3185, 3187, 3216, 3216
Zero-point energy: 649.6 kJ/mol
Entropy at 298.15 K (vibrations below 60 cm^-1 counted as 60): 541.0 J/(mol K)
Rotational constants (GHz): 0.410, 0.255, 0.171

### Cc1ccc(CC(Br)Br)cc1, C9H10Br2

21
Cc1ccc(CC(Br)Br)cc1
C -3.093 -0.515 1.505
C -1.759 -0.185 0.898
C -0.596 -0.205 1.666
C 0.636 0.123 1.112
C 0.737 0.485 -0.228
C 2.065 0.808 -0.855
C 2.602 -0.352 -1.676
Br 3.043 -1.873 -0.564
Br 4.154 0.203 -2.696
C -0.424 0.509 -1.000
C -1.654 0.176 -0.445
H -2.985 -1.220 2.327
H -3.762 -0.951 0.766
H -3.573 0.382 1.898
H -0.654 -0.486 2.710
H 1.527 0.089 1.724
H 1.962 1.656 -1.535
H 2.804 1.076 -0.101
H 1.882 -0.716 -2.400
H -0.368 0.794 -2.043
H -2.543 0.201 -1.062

Harmonic vibrations (cm^-1): 6, 30, 50, 61, 136, 158, 197, 265, 305, 376, 391, 413, 482, 517, 593, 651, 684, 722, 779, 824, 852, 859, 934, 964, 984, 1010, 1041, 1060, 1065, 1129, 1164, 1182, 1203, 1232, 1246, 1287, 1326, 1343, 1361, 1418, 1445, 1480, 1497, 1502, 1556, 1624, 1666, 3040, 3051, 3107, 3109, 3130, 3153, 3160, 3172, 3181, 3189
Zero-point energy: 432.8 kJ/mol
Entropy at 298.15 K (vibrations below 60 cm^-1 counted as 60): 466.3 J/(mol K)
Rotational constants (GHz): 1.198, 0.269, 0.234

### Cc1ccc(C[C@@H](Br)C(C)(C)C)cc1, C13H19Br

33
Cc1ccc(C[C@@H](Br)C(C)(C)C)cc1
C -2.643 1.666 4.327
C -1.735 1.367 3.167
C -1.146 0.109 3.033
C -0.318 -0.179 1.957
C -0.054 0.780 0.978
C 0.820 0.439 -0.196
C 0.129 -0.467 -1.213
Br -1.308 0.587 -2.058
C 1.046 -1.118 -2.263
C 1.848 -0.083 -3.045
C 2.007 -2.059 -1.525
C 0.220 -1.966 -3.230
C -0.633 2.037 1.115
C -1.462 2.325 2.196
H -2.147 1.463 5.276
H -3.540 1.048 4.287
H -2.952 2.709 4.322
H -1.336 -0.651 3.781
H 0.133 -1.161 1.878
H 1.159 1.348 -0.691
H 1.707 -0.084 0.168
H -0.420 -1.252 -0.693
H 2.472 -0.585 -3.785
H 2.505 0.493 -2.393
H 1.189 0.609 -3.569
H 2.582 -2.631 -2.253
H 1.460 -2.768 -0.900
H 2.714 -1.521 -0.897
H 0.886 -2.520 -3.892
H -0.437 -1.351 -3.839
H -0.395 -2.687 -2.687
H -0.444 2.794 0.366
H -1.905 3.309 2.280

Harmonic vibrations (cm^-1): 11, 24, 45, 49, 66, 142, 165, 216, 222, 232, 264, 268, 298, 309, 330, 375, 384, 398, 414, 450, 471, 517, 550, 639, 653, 724, 751, 786, 825, 850, 856, 922, 940, 951, 956, 964, 968, 982, 1008, 1034, 1042, 1047, 1066, 1086, 1129, 1169, 1200, 1203, 1233, 1246, 1252, 1277, 1286, 1323, 1331, 1349, 1382, 1401, 1405, 1418, 1432, 1445, 1479, 1486, 1493, 1495, 1495, 1504, 1510, 1516, 1527, 1556, 1625, 1668, 3029, 3032, 3035, 3039, 3051, 3076, 3100, 3102, 3104, 3106, 3110, 3120, 3121, 3127, 3134, 3156, 3171, 3176, 3188
Zero-point energy: 754.0 kJ/mol
Entropy at 298.15 K (vibrations below 60 cm^-1 counted as 60): 528.9 J/(mol K)
Rotational constants (GHz): 0.984, 0.282, 0.246